## Reaction thermochemistry (calculated, gas phase, 298.15 K, from a machine-learned potential, ±0.9 kcal/mol)

reaction: type | reaction enthalpy (kcal/mol) | ΔG (kcal/mol)
CC(=O)Oc1coc(Br)n1 + chlorine, ClCl ⇌ CC(=O)Oc1nc(Br)oc1Cl + hydrogen chloride, Cl: chlorination of the aromatic ring | -22.4 | -22.1
CC(=O)Oc1coc(Br)n1 + nitric acid, O[N+](=O)[O-] ⇌ CC(=O)Oc1nc(Br)oc1[N+](=O)[O-] + water, O: nitration of the aromatic ring with nitric acid | -19.6 | -18.1
COc1ccc(CSC(=O)C[Si](C)(C)C)cc1 + nitric acid, O[N+](=O)[O-] ⇌ COc1ccc(CSC(=O)C[Si](C)(C)C)cc1[N+](=O)[O-] + water, O: nitration of the aromatic ring with nitric acid | -23.3 | -22.1
COc1ccc(CSC(=O)C[Si](C)(C)C)cc1 + nitric acid, O[N+](=O)[O-] ⇌ COc1ccc(CSC(=O)C[Si](C)(C)C)c([N+](=O)[O-])c1 + water, O: nitration of the aromatic ring with nitric acid | -26.9 | -24.7